**Calculated electron affinities of radicals (isolated molecules, 298.15 K, ±0.6 kcal/mol)**

radical: anion | electron affinity (kcal/mol)
[CH2]C(=O)OCOc1cccc([N+](=O)[O-])c1: [CH2-]C(=O)OCOc1cccc([N+](=O)[O-])c1 | 58.2
[CH2]C(=O)Oc1cccc(OCC(=O)O)c1: [CH2-]C(=O)Oc1cccc(OCC(=O)O)c1 | 57.7
CC(=O)Oc1cccc(O[CH]C(=O)O)c1: CC(=O)Oc1cccc(O[CH-]C(=O)O)c1 | 44.6
CC(=O)Oc1cccc(OCC([O])=O)c1: CC(=O)Oc1cccc(OCC(=O)[O-])c1 | 90.7